Tautomers, computed (isolated molecules, 298.15 K, ±1.7 kJ/mol)

tautomer A: tautomer B, ΔH (A to B) (kJ/mol), ΔG (A to B) (kJ/mol)
COCC(=O)C=CCF: COC=C(O)C=CCF, 17, 16
Nc1ccncn1: N=c1cc[nH]cn1, 87, 85
Nc1ccncn1: N=c1ccnc[nH]1, 52, 52
CC(=O)C(O)C(=O)OCCO: C=C(O)C(O)=C(O)OCCO, 143, 144
CC(=O)C(O)C(=O)OCCO: C=C(O)C(=O)C(O)OCCO, 97, 97
CC(=O)C(O)C(=O)OCCO: C=C(O)C(O)C(=O)OCCO, 51, 51
CC(=O)C(O)C(=O)OCCO: CC(O)C(=O)C(=O)OCCO, 33, 33
Cc1nc(C(N)=O)co1: Cc1nc(C(=N)O)co1, 52, 54
Cc1nc(C(N)=O)co1: C=C1NC(C(=N)O)=CO1, 167, 170
Cc1nc(C(N)=O)co1: C=C1NC(C(N)=O)=CO1, 116, 117